Effects of one substituent, calculated (gas phase, 298.15 K, ±0.02 eV)

**Bond dissociation enthalpy**

substituent: molecule, product, bond dissociation enthalpy (eV)
- vinyl: C=CCOCOCS, C=C[CH]OCOCS + [H], 3.523
- 4-cyanophenyl: N#Cc1ccc(COCOCS)cc1, N#Cc1ccc([CH]OCOCS)cc1 + [H], 3.562
- nitro: O=[N+]([O-])COCOCS, O=[N+]([O-])[CH]OCOCS + [H], 4.104
- mercapto: SCOCOCS, S[CH]OCOCS + [H], 4.147
- difluoromethyl: FC(F)COCOCS, FC(F)[CH]OCOCS + [H], 4.174
- H: COCOCS, [CH2]OCOCS + [H], 4.214

- vinyl: C=CCCCCCC(C)(C)C, [CH2]C=C + [CH2]CCCC(C)(C)C, 3.231
- phenyl: CC(C)(C)CCCCCc1ccccc1, [CH2]CCCC(C)(C)C + [CH2]c1ccccc1, 3.348
- ethynyl: C#CCCCCCC(C)(C)C, C#C[CH2] + [CH2]CCCC(C)(C)C, 3.407
- dimethylamino: CN(C)CCCCCC(C)(C)C, [CH2]N(C)C + [CH2]CCCC(C)(C)C, 3.498
- methylthio: CSCCCCCC(C)(C)C, [CH2]SC + [CH2]CCCC(C)(C)C, 3.531
- amino: CC(C)(C)CCCCCN, [CH2]CCCC(C)(C)C + [CH2]N, 3.535
- formyl: CC(C)(C)CCCCCC=O, [CH2]CCCC(C)(C)C + [CH2]C=O, 3.586
- mercapto: CC(C)(C)CCCCCS, [CH2]CCCC(C)(C)C + [CH2]S, 3.609
- cyano: CC(C)(C)CCCCCC#N, [CH2]CCCC(C)(C)C + [CH2]C#N, 3.625
- acetamido: CC(=O)NCCCCCC(C)(C)C, [CH2]NC(C)=O + [CH2]CCCC(C)(C)C, 3.632
- acetyl: CC(=O)CCCCCC(C)(C)C, [CH2]C(C)=O + [CH2]CCCC(C)(C)C, 3.641
- methoxycarbonyl: COC(=O)CCCCCC(C)(C)C, [CH2]C(=O)OC + [CH2]CCCC(C)(C)C, 3.734
- carboxy: CC(C)(C)CCCCCC(=O)O, [CH2]CCCC(C)(C)C + [CH2]C(=O)O, 3.736
- hydroxy: CC(C)(C)CCCCCO, [CH2]CCCC(C)(C)C + [CH2]O, 3.736
- cyclopropyl: CC(C)(C)CCCCCC1CC1, [CH2]CCCC(C)(C)C + [CH2]C1CC1, 3.738
- carbamoyl: CC(C)(C)CCCCCC(N)=O, [CH2]CCCC(C)(C)C + [CH2]C(N)=O, 3.745
- methoxy: COCCCCCC(C)(C)C, [CH2]OC + [CH2]CCCC(C)(C)C, 3.750
- ethyl: CCCCCCCC(C)(C)C, [CH2]CC + [CH2]CCCC(C)(C)C, 3.826
- methyl: CCCCCCC(C)(C)C, [CH2]C + [CH2]CCCC(C)(C)C, 3.834
- isopropyl: CC(C)CCCCCC(C)(C)C, [CH2]C(C)C + [CH2]CCCC(C)(C)C, 3.845
- chloro: CC(C)(C)CCCCCCl, [CH2]CCCC(C)(C)C + [CH2]Cl, 3.845
- tert-butyl: CC(C)(C)CCCCCC(C)(C)C, [CH2]C(C)(C)C + [CH2]CCCC(C)(C)C, 3.846
- aminomethyl: CC(C)(C)CCCCCCN, [CH2]CCCC(C)(C)C + [CH2]CN, 3.852
- hydroxymethyl: CC(C)(C)CCCCCCO, [CH2]CCCC(C)(C)C + [CH2]CO, 3.862
- H: CCCCCC(C)(C)C, [CH3] + [CH2]CCCC(C)(C)C, 3.875
- acetoxy: CC(=O)OCCCCCC(C)(C)C, [CH2]OC(C)=O + [CH2]CCCC(C)(C)C, 3.881
- benzyl: CC(C)(C)CCCCCCc1ccccc1, [CH2]CCCC(C)(C)C + [CH2]Cc1ccccc1, 3.882
- bromo: CC(C)(C)CCCCCBr, [CH2]CCCC(C)(C)C + [CH2]Br, 3.898
- nitro: CC(C)(C)CCCCC[N+](=O)[O-], [CH2]CCCC(C)(C)C + [CH2][N+](=O)[O-], 3.950
- fluoro: CC(C)(C)CCCCCF, [CH2]CCCC(C)(C)C + [CH2]F, 3.954
- methylsulfonyl: CC(C)(C)CCCCCS(C)(=O)=O, [CH2]CCCC(C)(C)C + [CH2]S(C)(=O)=O, 4.006
- trifluoromethyl: CC(C)(C)CCCCCC(F)(F)F, [CH2]CCCC(C)(C)C + [CH2]C(F)(F)F, 4.042

**Oxidation of the sulfur atom with hydrogen peroxide with OO**

substituent: molecule, product, reaction enthalpy (eV)
- carbamoyl: NC(=O)CSCC1CC1, NC(=O)CS(=O)CC1CC1 + O, -2.345
- carboxy: O=C(O)CSCC1CC1, O=C(O)CS(=O)CC1CC1 + O, -2.331
- hydroxymethyl: OCCSCC1CC1, O=S(CCO)CC1CC1 + O, -2.300
- methyl: CCSCC1CC1, CCS(=O)CC1CC1 + O, -2.285
- cyclopropyl: C1CC1CSCC1CC1, O=S(CC1CC1)CC1CC1 + O, -2.283
- aminomethyl: NCCSCC1CC1, NCCS(=O)CC1CC1 + O, -2.282
- H: CSCC1CC1, CS(=O)CC1CC1 + O, -2.281
- ethyl: CCCSCC1CC1, CCCS(=O)CC1CC1 + O, -2.273
- phenyl: c1ccc(CSCC2CC2)cc1, O=S(Cc1ccccc1)CC1CC1 + O, -2.269
- isopropyl: CC(C)CSCC1CC1, CC(C)CS(=O)CC1CC1 + O, -2.266
- ethynyl: C#CCSCC1CC1, C#CCS(=O)CC1CC1 + O, -2.265
- mercapto: SCSCC1CC1, O=S(CS)CC1CC1 + O, -2.264
- 4-chlorophenyl: Clc1ccc(CSCC2CC2)cc1, O=S(Cc1ccc(Cl)cc1)CC1CC1 + O, -2.259
- tert-butyl: CC(C)(C)CSCC1CC1, CC(C)(C)CS(=O)CC1CC1 + O, -2.259
- hydroxy: OCSCC1CC1, O=S(CO)CC1CC1 + O, -2.254
- amino: NCSCC1CC1, NCS(=O)CC1CC1 + O, -2.254
- methoxycarbonyl: COC(=O)CSCC1CC1, COC(=O)CS(=O)CC1CC1 + O, -2.250
- cyclobutyl: C1CC(CSCC2CC2)C1, O=S(CC1CCC1)CC1CC1 + O, -2.250
- acetyl: CC(=O)CSCC1CC1, CC(=O)CS(=O)CC1CC1 + O, -2.232
- benzyl: c1ccc(CCSCC2CC2)cc1, O=S(CCc1ccccc1)CC1CC1 + O, -2.228
- vinyl: C=CCSCC1CC1, C=CCS(=O)CC1CC1 + O, -2.227
- cyano: N#CCSCC1CC1, N#CCS(=O)CC1CC1 + O, -2.203
- acetamido: CC(=O)NCSCC1CC1, CC(=O)NCS(=O)CC1CC1 + O, -2.203
- dimethylamino: CN(C)CSCC1CC1, CN(C)CS(=O)CC1CC1 + O, -2.160
- bromo: BrCSCC1CC1, O=S(CBr)CC1CC1 + O, -2.160
- chloro: ClCSCC1CC1, O=S(CCl)CC1CC1 + O, -2.158
- acetoxy: CC(=O)OCSCC1CC1, CC(=O)OCS(=O)CC1CC1 + O, -2.129
- methoxy: COCSCC1CC1, COCS(=O)CC1CC1 + O, -2.129
- formyl: O=CCSCC1CC1, O=CCS(=O)CC1CC1 + O, -2.121
- trifluoromethyl: FC(F)(F)CSCC1CC1, O=S(CC1CC1)CC(F)(F)F + O, -2.105
- fluoro: FCSCC1CC1, O=S(CF)CC1CC1 + O, -2.060
- methylsulfonyl: CS(=O)(=O)CSCC1CC1, CS(=O)(=O)CS(=O)CC1CC1 + O, -2.057
- nitro: O=[N+]([O-])CSCC1CC1, O=[N+]([O-])CS(=O)CC1CC1 + O, -2.041